## Bonds broken and formed, computed (gas phase, 298.15 K, bond dissociation enthalpies in kJ/mol, from a machine-learned potential, ±1.8 kJ/mol)

C=CCC=CO + water (O) -> C=CCC(O)=CO + hydrogen ([H][H])
Broken: C-H in C=CCC=CO 465.8, O-H in water (O) 496.4
Formed: C-O in C=CCC(O)=CO 464.1, H-H in hydrogen ([H][H]) 435.4
ΔH = 962.2 - 899.5 = 62.7 kJ/mol